Computed conformers (isolated molecules, atoms numbered as in the SMILES, hydrogens last, from a machine-learned potential, ±0.4 kJ/mol)

CS[C@H]1CCC[C@H](CN)C1

conformer: shape, ΔE (kJ/mol)
1: C1-S2-C3-C4 167°; C6-C7-C8-N9 63°; C7-C8-N9-H24 -72°; S2 on C3 axial; C8 on C7 equatorial, 0.0
2: C1-S2-C3-C4 165°; C6-C7-C8-N9 -62°; C7-C8-N9-H24 -168°; S2 on C3 axial; C8 on C7 equatorial, 0.1
3: C1-S2-C3-C4 71°; C6-C7-C8-N9 173°; C7-C8-N9-H24 -171°; S2 on C3 axial; C8 on C7 equatorial, 0.4
4: C1-S2-C3-C4 169°; C6-C7-C8-N9 178°; C7-C8-N9-H24 -64°; S2 on C3 equatorial; C8 on C7 axial, 0.7
5: C1-S2-C3-C4 72°; C6-C7-C8-N9 -64°; C7-C8-N9-H24 -76°; S2 on C3 axial; C8 on C7 equatorial, 0.8

CS[C@H]1CCC[C@@H](CN)C1

1: C1-S2-C3-C4 171°; C6-C7-C8-N9 -174°; C7-C8-N9-H24 70°; S2 on C3 equatorial; C8 on C7 equatorial, 0.0
2: C1-S2-C3-C4 169°; C6-C7-C8-N9 -62°; C7-C8-N9-H24 73°; S2 on C3 equatorial; C8 on C7 equatorial, 0.6
3: C1-S2-C3-C4 68°; C6-C7-C8-N9 -63°; C7-C8-N9-H24 173°; S2 on C3 equatorial; C8 on C7 equatorial, 0.7
4: C1-S2-C3-C4 170°; C6-C7-C8-N9 -63°; C7-C8-N9-H24 -57°; S2 on C3 equatorial; C8 on C7 equatorial, 0.8
5: C1-S2-C3-C4 -63°; C6-C7-C8-N9 -62°; C7-C8-N9-H24 -55°; S2 on C3 equatorial; C8 on C7 equatorial, 3.1

OCC[SiH2]OCc1ccc(Cl)cc1

1: H14-O1-C2-C3 51°; O1-C2-C3-Si4 -70°; C2-C3-Si4-O5 48°; C3-Si4-O5-C6 173°; Si4-O5-C6-C7 71°; hydrogen bond O1-H···O5 2.03 Å, 0.0
2: H14-O1-C2-C3 -55°; O1-C2-C3-Si4 70°; C2-C3-Si4-O5 -44°; C3-Si4-O5-C6 176°; Si4-O5-C6-C7 -177°; hydrogen bond O1-H···O5 2.04 Å, 1.5
3: H14-O1-C2-C3 -62°; O1-C2-C3-Si4 172°; C2-C3-Si4-O5 -61°; C3-Si4-O5-C6 -74°; Si4-O5-C6-C7 70°, 1.5
4: H14-O1-C2-C3 -66°; O1-C2-C3-Si4 65°; C2-C3-Si4-O5 -50°; C3-Si4-O5-C6 -70°; Si4-O5-C6-C7 164°; hydrogen bond O1-H···O5 2.23 Å, 1.8
5: H14-O1-C2-C3 173°; O1-C2-C3-Si4 178°; C2-C3-Si4-O5 58°; C3-Si4-O5-C6 58°; Si4-O5-C6-C7 -91°, 3.0

C=CCC(=O)CCC(=O)c1ccc([N+](=O)[O-])cc1

1: C1-C2-C3-C4 130°; C2-C3-C4-O5 13°; C3-C4-C6-C7 -157°; C4-C6-C7-C8 67°; C6-C7-C8-O9 5°, 0.0
2: C1-C2-C3-C4 127°; C2-C3-C4-O5 -4°; C3-C4-C6-C7 152°; C4-C6-C7-C8 -67°; C6-C7-C8-O9 -2°, 1.3
3: C1-C2-C3-C4 -114°; C2-C3-C4-O5 -95°; C3-C4-C6-C7 176°; C4-C6-C7-C8 -69°; C6-C7-C8-O9 -11°, 1.8
4: C1-C2-C3-C4 -112°; C2-C3-C4-O5 134°; C3-C4-C6-C7 -156°; C4-C6-C7-C8 67°; C6-C7-C8-O9 3°, 2.1
5: C1-C2-C3-C4 -115°; C2-C3-C4-O5 -104°; C3-C4-C6-C7 -179°; C4-C6-C7-C8 -67°; C6-C7-C8-O9 -41°, 3.9

O=N[C@H](CCc1ccccc1)B(O)O

1: O1-N2-C3-C4 -167°; N2-C3-C4-C5 65°; C3-C4-C5-C6 61°; C4-C5-C6-C7 -105°; N2-C3-B12-O13 139°; hydrogen bond O14-H···O1 2.09 Å, 0.0
2: O1-N2-C3-C4 23°; N2-C3-C4-C5 167°; C3-C4-C5-C6 68°; C4-C5-C6-C7 -102°; N2-C3-B12-O13 -97°, 10.4
3: O1-N2-C3-C4 -162°; N2-C3-C4-C5 63°; C3-C4-C5-C6 62°; C4-C5-C6-C7 -101°; N2-C3-B12-O13 135°; hydrogen bond O14-H···O1 2.13 Å, 10.7

C=C/C=C(/C(=O)C=O)C(C)(C)C

1: C1-C2-C3-C4 -179°; C3-C4-C5-O6 135°; C4-C5-C7-O8 -14°; C3-C4-C9-C10 -70°, 0.0
2: C1-C2-C3-C4 179°; C3-C4-C5-O6 54°; C4-C5-C7-O8 16°; C3-C4-C9-C10 -173°, 3.1
3: C1-C2-C3-C4 -59°; C3-C4-C5-O6 -143°; C4-C5-C7-O8 21°; C3-C4-C9-C10 -141°, 15.7